# Calculated conformers (isolated molecules, atoms numbered as in the SMILES, hydrogens last, from a machine-learned potential, ±0.004 eV)

## COCOCOCOC(F)(F)F

conformer: shape | relative energy (eV)
1: C1-O2-C3-O4 -67°; O2-C3-O4-C5 -71°; C3-O4-C5-O6 -75°; O4-C5-O6-C7 -66°; C5-O6-C7-O8 -75° | 0.000
2: C1-O2-C3-O4 -68°; O2-C3-O4-C5 -72°; C3-O4-C5-O6 -76°; O4-C5-O6-C7 177°; C5-O6-C7-O8 -70° | 0.080
3: C1-O2-C3-O4 -173°; O2-C3-O4-C5 70°; C3-O4-C5-O6 73°; O4-C5-O6-C7 70°; C5-O6-C7-O8 73° | 0.086
4: C1-O2-C3-O4 73°; O2-C3-O4-C5 178°; C3-O4-C5-O6 70°; O4-C5-O6-C7 65°; C5-O6-C7-O8 -86° | 0.095
5: C1-O2-C3-O4 -180°; O2-C3-O4-C5 -93°; C3-O4-C5-O6 60°; O4-C5-O6-C7 62°; C5-O6-C7-O8 71° | 0.100

## COCOCOC[Si](C)(C)C

1: C1-O2-C3-O4 68°; O2-C3-O4-C5 95°; C3-O4-C5-O6 -59°; O4-C5-O6-C7 -65°; C5-O6-C7-Si8 176° | 0.000
2: C1-O2-C3-O4 69°; O2-C3-O4-C5 91°; C3-O4-C5-O6 -64°; O4-C5-O6-C7 -67°; C5-O6-C7-Si8 173° | 0.001
3: C1-O2-C3-O4 67°; O2-C3-O4-C5 70°; C3-O4-C5-O6 71°; O4-C5-O6-C7 -176°; C5-O6-C7-Si8 -179° | 0.050
4: C1-O2-C3-O4 -65°; O2-C3-O4-C5 -66°; C3-O4-C5-O6 -167°; O4-C5-O6-C7 68°; C5-O6-C7-Si8 179° | 0.054
5: C1-O2-C3-O4 70°; O2-C3-O4-C5 -177°; C3-O4-C5-O6 69°; O4-C5-O6-C7 68°; C5-O6-C7-Si8 -172° | 0.057

## COCOCOCc1ccc(Cl)cc1

1: C1-O2-C3-O4 67°; O2-C3-O4-C5 70°; C3-O4-C5-O6 71°; O4-C5-O6-C7 66°; C5-O6-C7-C8 67° | 0.000
2: C1-O2-C3-O4 -67°; O2-C3-O4-C5 -71°; C3-O4-C5-O6 -72°; O4-C5-O6-C7 -65°; C5-O6-C7-C8 -66° | 0.000
3: C1-O2-C3-O4 68°; O2-C3-O4-C5 72°; C3-O4-C5-O6 70°; O4-C5-O6-C7 61°; C5-O6-C7-C8 -93° | 0.023
4: C1-O2-C3-O4 67°; O2-C3-O4-C5 72°; C3-O4-C5-O6 71°; O4-C5-O6-C7 66°; C5-O6-C7-C8 177° | 0.024
5: C1-O2-C3-O4 -71°; O2-C3-O4-C5 -91°; C3-O4-C5-O6 62°; O4-C5-O6-C7 66°; C5-O6-C7-C8 -172° | 0.043

## COCOCOCc1ccc(N)cc1

1: C1-O2-C3-O4 -66°; O2-C3-O4-C5 -71°; C3-O4-C5-O6 -71°; O4-C5-O6-C7 -65°; C5-O6-C7-C8 -64° | 0.000
2: C1-O2-C3-O4 -65°; O2-C3-O4-C5 -67°; C3-O4-C5-O6 -155°; O4-C5-O6-C7 61°; C5-O6-C7-C8 55° | 0.075
3: C1-O2-C3-O4 -66°; O2-C3-O4-C5 -68°; C3-O4-C5-O6 -154°; O4-C5-O6-C7 60°; C5-O6-C7-C8 55° | 0.077
4: C1-O2-C3-O4 -70°; O2-C3-O4-C5 -169°; C3-O4-C5-O6 -69°; O4-C5-O6-C7 -67°; C5-O6-C7-C8 90° | 0.093

## COCOCOCc1ccc(OC)cc1

1: C1-O2-C3-O4 -67°; O2-C3-O4-C5 164°; C3-O4-C5-O6 65°; O4-C5-O6-C7 63°; C5-O6-C7-C8 63° | 0.000
2: C1-O2-C3-O4 -67°; O2-C3-O4-C5 168°; C3-O4-C5-O6 65°; O4-C5-O6-C7 62°; C5-O6-C7-C8 63° | 0.002
3: C1-O2-C3-O4 65°; O2-C3-O4-C5 60°; C3-O4-C5-O6 -92°; O4-C5-O6-C7 -69°; C5-O6-C7-C8 171° | 0.015
4: C1-O2-C3-O4 70°; O2-C3-O4-C5 73°; C3-O4-C5-O6 -177°; O4-C5-O6-C7 71°; C5-O6-C7-C8 66° | 0.026
5: C1-O2-C3-O4 -66°; O2-C3-O4-C5 -68°; C3-O4-C5-O6 -70°; O4-C5-O6-C7 173°; C5-O6-C7-C8 69° | 0.035

## COCOCOCc1cccs1

1: C1-O2-C3-O4 -67°; O2-C3-O4-C5 -72°; C3-O4-C5-O6 -72°; O4-C5-O6-C7 -64°; C5-O6-C7-C8 -63° | 0.000
2: C1-O2-C3-O4 -70°; O2-C3-O4-C5 -97°; C3-O4-C5-O6 61°; O4-C5-O6-C7 62°; C5-O6-C7-C8 59° | 0.061
3: C1-O2-C3-O4 66°; O2-C3-O4-C5 66°; C3-O4-C5-O6 156°; O4-C5-O6-C7 -61°; C5-O6-C7-C8 -57° | 0.076
4: C1-O2-C3-O4 66°; O2-C3-O4-C5 62°; C3-O4-C5-O6 -94°; O4-C5-O6-C7 -69°; C5-O6-C7-C8 -179° | 0.104
5: C1-O2-C3-O4 -67°; O2-C3-O4-C5 -69°; C3-O4-C5-O6 -71°; O4-C5-O6-C7 166°; C5-O6-C7-C8 64° | 0.151